# Interaction energies, computed (isolated molecules, molecules kept rigid in the shapes that they have in contact, zero with the same shapes far apart, from a machine-learned potential, ±0.004 eV)

## C/C=C(/C)CC and COC=O, C···C

| distance (Å) | interaction energy (eV) |
| --- | --- |
| 2.99 | -0.076 |
| 3.19 | -0.157 |
| 3.39 | -0.176 |
| 3.59 | -0.166 |
| 3.79 | -0.145 |
| 4.09 | -0.111 |
| 4.39 | -0.082 |
| 4.89 | -0.048 |
| 5.39 | -0.028 |
| 6.39 | -0.011 |
| 7.39 | -0.006 |
| 9.39 | -0.002 |

## CO[SiH2]C(=O)O and O, H···O

| distance (Å) | interaction energy (eV) |
| --- | --- |
| 1.39 | -0.151 |
| 1.59 | -0.406 |
| 1.79 | -0.461 |
| 1.99 | -0.433 |
| 2.19 | -0.377 |
| 2.49 | -0.286 |
| 2.79 | -0.210 |
| 3.29 | -0.124 |
| 3.79 | -0.075 |
| 4.79 | -0.031 |
| 5.79 | -0.014 |
| 7.79 | -0.005 |

## C/C(O)=C/Br and C1CO1, Br···C

| distance (Å) | interaction energy (eV) |
| --- | --- |
| 3.24 | -0.133 |
| 3.44 | -0.278 |
| 3.64 | -0.312 |
| 3.84 | -0.293 |
| 4.04 | -0.253 |
| 4.34 | -0.186 |
| 4.64 | -0.131 |
| 5.14 | -0.071 |
| 5.64 | -0.038 |
| 6.64 | -0.012 |
| 7.64 | -0.004 |
| 9.64 | -0.001 |

## CC/N=N/C and COC=O, N···C

| distance (Å) | interaction energy (eV) |
| --- | --- |
| 2.83 | -0.074 |
| 3.03 | -0.165 |
| 3.23 | -0.186 |
| 3.43 | -0.175 |
| 3.63 | -0.153 |
| 3.93 | -0.116 |
| 4.23 | -0.085 |
| 4.73 | -0.050 |
| 5.23 | -0.029 |
| 6.23 | -0.011 |
| 7.23 | -0.006 |
| 9.23 | -0.002 |

## CNC and CNC(C)=O, N···H

| distance (Å) | interaction energy (eV) |
| --- | --- |
| 1.62 | -0.146 |
| 1.82 | -0.307 |
| 2.02 | -0.343 |
| 2.22 | -0.323 |
| 2.42 | -0.283 |
| 2.72 | -0.219 |
| 3.02 | -0.165 |
| 3.52 | -0.102 |
| 4.02 | -0.066 |
| 5.02 | -0.032 |
| 6.02 | -0.017 |
| 8.02 | -0.007 |

## C=C/C=C/CO and C=C, H···C

| distance (Å) | interaction energy (eV) |
| --- | --- |
| 2.10 | -0.092 |
| 2.30 | -0.156 |
| 2.50 | -0.171 |
| 2.70 | -0.163 |
| 2.90 | -0.144 |
| 3.20 | -0.112 |
| 3.50 | -0.084 |
| 4.00 | -0.051 |
| 4.50 | -0.031 |
| 5.50 | -0.012 |
| 6.50 | -0.006 |
| 8.50 | -0.002 |